# Enthalpies of homolysis, calculated (gas phase, 298.15 K, some bonds left out, machine-learned potential, ±1.9 kJ/mol)

## NC(=O)C1CCC1Br

bond: radicals formed; enthalpy of homolysis (kJ/mol)
C-Br: NC(=O)C1[CH]CC1 + [Br]; 310
C-C: N[C]=O + BrC1[CH]CC1; 367
C-H: NC(=O)[C]1CCC1Br + [H]; 393
C-H: NC(=O)C1CC[C]1Br + [H]; 412
C-H: NC(=O)C1C[CH]C1Br + [H]; 419
C-N: [NH2] + O=[C]C1CCC1Br; 421
C-H: NC(=O)C1[CH]CC1Br + [H]; 428
N-H: [NH]C(=O)C1CCC1Br + [H]; 474

## CC(=O)CSC[N+](=O)[O-]

C-N: [CH2]SCC(C)=O + O=[N+][O-]; 219
C-S: [CH2]C(C)=O + O=[N+]([O-])C[S]; 294
C-S: CC(=O)C[S] + [CH2][N+](=O)[O-]; 308
C-C: C[C]=O + [CH2]SC[N+](=O)[O-]; 326
C-C: [CH3] + O=[C]CSC[N+](=O)[O-]; 356
C-H: CC(=O)[CH]SC[N+](=O)[O-] + [H]; 364
C-H: CC(=O)CS[CH][N+](=O)[O-] + [H]; 379
C-H: [CH2]C(=O)CSC[N+](=O)[O-] + [H]; 405

## C#CCCC(=O)NO

N-O: C#CCCC([NH])=O + [OH]; 296
C-C: C#C[CH2] + [CH2]C(=O)NO; 314
O-H: C#CCCC(=O)N[O] + [H]; 328
C-N: C#CCC[C]=O + [NH]O; 329
N-H: C#CCCC(=O)[N]O + [H]; 358
C-H: C#C[CH]CC(=O)NO + [H]; 375
C-H: C#CC[CH]C(=O)NO + [H]; 399
C-C: [C]#C + [CH2]CC(=O)NO; 525
C-H: [C]#CCCC(=O)NO + [H]; 558

## C=C(C)C(C)Cl

C-Cl: C=C(C)[CH]C + [Cl]; 301
C-C: C=C(C)[CH]Cl + [CH3]; 318
C-H: C=C(C)[C](C)Cl + [H]; 356
C-H: [CH2]C(=C)C(C)Cl + [H]; 374
C-C: C=[C]C + C[CH]Cl; 402
C-C: C=[C]C(C)Cl + [CH3]; 416
C-H: [CH2]C(Cl)C(=C)C + [H]; 425
C-H: [CH]=C(C)C(C)Cl + [H]; 469

## CSC1COC(O)C1

C-S: C[S] + OC1C[CH]CO1; 296
C-S: [CH3] + OC1CC([S])CO1; 309
C-H: CS[C]1COC(O)C1 + [H]; 385
C-H: [CH2]SC1COC(O)C1 + [H]; 393
C-H: CSC1[CH]OC(O)C1 + [H]; 395
C-H: CSC1CO[C](O)C1 + [H]; 403
C-O: CSC1C[CH]OC1 + [OH]; 414
C-H: CSC1[CH]C(O)OC1 + [H]; 414
O-H: CSC1COC([O])C1 + [H]; 445

## [O-][O+]=CC1CCC1

C-H: [O-][O+]=C[C]1CCC1 + [H]; 279
C-H: [O-][O+]=CC1C[CH]C1 + [H]; 418
C-H: [O-][O+]=CC1[CH]CC1 + [H]; 420
C-H: [O-][O+]=[C]C1CCC1 + [H]; 446

## NC(=O)CON=O

N-O: NC(=O)C[O] + [N]=O; 167
C-O: [CH2]C(N)=O + [O]N=O; 234
C-C: N[C]=O + [CH2]ON=O; 354
C-N: [NH2] + O=[C]CON=O; 424
N-H: [NH]C(=O)CON=O + [H]; 482

## COP(=O)(OC)OCS

C-S: [CH2]OP(=O)(OC)OC + [SH]; 316
C-O: COP([O])(=O)OC + [CH2]S; 360
S-H: COP(=O)(OC)OC[S] + [H]; 370
C-O: [CH3] + COP([O])(=O)OCS; 388
C-H: COP(=O)(OC)O[CH]S + [H]; 410
C-H: [CH2]OP(=O)(OC)OCS + [H]; 421
O-P: CO[P](=O)OC + [O]CS; 471
O-P: C[O] + CO[P](=O)OCS; 474